Computed bond lengths and angles (gas phase, atoms numbered as in the SMILES, hydrogens last)

Cc1ccc2ccc(Cc3ccccc3)nc2c1:

bond: length (Å)
- C1-C2: 1.501
- C2:C3: 1.418
- C3:C4: 1.369
- C4:C5: 1.415
- C5:C6: 1.414
- C6:C7: 1.365
- C7:C8: 1.420
- C8-C9: 1.506
- C9-C10: 1.509
- C10:C11: 1.396
- C11:C12: 1.388
- C12:C13: 1.393
- C13:C14: 1.389
- C14:C15: 1.393
- C8:N16: 1.314
- N16:C17: 1.367
- C17:C18: 1.415
- C18:C2: 1.373
- C17:C5: 1.413
- C15:C10: 1.392
- C1-H19: 1.090
- C1-H20: 1.088
- C1-H21: 1.090
- C3-H22: 1.082
- C4-H23: 1.082
- C6-H24: 1.082
- C7-H25: 1.081
- C9-H26: 1.089
- C9-H27: 1.091
- C11-H28: 1.083
- C12-H29: 1.081
- C13-H30: 1.081
- C14-H31: 1.081
- C15-H32: 1.083
- C18-H33: 1.082

angle: value (degrees)
- C1-C2-C3: 119.5
- C1-C2-C18: 121.5
- C3-C2-C18: 119.0
- C2-C3-C4: 121.1
- C3-C4-C5: 120.4
- C4-C5-C6: 123.4
- C4-C5-C17: 119.0
- C6-C5-C17: 117.6
- C5-C6-C7: 119.2
- C6-C7-C8: 119.3
- C7-C8-C9: 119.3
- C7-C8-N16: 123.2
- C9-C8-N16: 117.5
- C8-C9-C10: 111.6

Cc1ccc2ccc(N(C)C)cc2n1:

bond: length (Å)
- C1-C2: 1.500
- C2:C3: 1.419
- C3:C4: 1.368
- C4:C5: 1.410
- C5:C6: 1.416
- C6:C7: 1.366
- C7:C8: 1.426
- C8-N9: 1.401
- N9-C10: 1.455
- N9-C11: 1.447
- C8:C12: 1.381
- C12:C13: 1.415
- C13:N14: 1.366
- N14:C2: 1.316
- C13:C5: 1.413
- C1-H15: 1.086
- C1-H16: 1.091
- C1-H17: 1.090
- C3-H18: 1.081
- C4-H19: 1.082
- C6-H20: 1.082
- C7-H21: 1.080
- C10-H22: 1.084
- C10-H23: 1.098
- C10-H24: 1.088
- C11-H25: 1.088
- C11-H26: 1.087
- C11-H27: 1.098
- C12-H28: 1.079

angle: value (degrees)
- C1-C2-C3: 119.6
- C1-C2-N14: 117.5
- C3-C2-N14: 123.0
- C2-C3-C4: 119.3
- C3-C4-C5: 119.1
- C4-C5-C6: 123.7
- C4-C5-C13: 117.8
- C6-C5-C13: 118.5
- C5-C6-C7: 120.9
- C6-C7-C8: 121.1
- C7-C8-N9: 118.7
- C7-C8-C12: 118.6
- N9-C8-C12: 122.6
- C8-N9-C10: 116.3

Cc1ccc2ccc(S)nc2c1:

bond: length (Å)
- C1-C2: 1.501
- C2:C3: 1.418
- C3:C4: 1.370
- C4:C5: 1.414
- C5:C6: 1.415
- C6:C7: 1.364
- C7:C8: 1.421
- C8-S9: 1.762
- C8:N10: 1.309
- N10:C11: 1.366
- C11:C12: 1.414
- C12:C2: 1.374
- C11:C5: 1.414
- C1-H13: 1.090
- C1-H14: 1.090
- C1-H15: 1.087
- C3-H16: 1.082
- C4-H17: 1.082
- C6-H18: 1.082
- C7-H19: 1.080
- S9-H20: 1.337
- C12-H21: 1.082

angle: value (degrees)
- C1-C2-C3: 119.5
- C1-C2-C12: 121.5
- C3-C2-C12: 119.1
- C2-C3-C4: 121.1
- C3-C4-C5: 120.4
- C4-C5-C6: 123.3
- C4-C5-C11: 119.0
- C6-C5-C11: 117.7
- C5-C6-C7: 119.5
- C6-C7-C8: 118.3
- C7-C8-S9: 117.0
- C7-C8-N10: 124.3
- S9-C8-N10: 118.7
- C8-N10-C11: 117.6